**Calculated conformers (gas phase, atoms numbered as in the SMILES, hydrogens last, from a machine-learned potential, ±0.004 eV)**

CC(C)(C)CS[C@@H]1CCC[C@](S)(NCn2nnc3ccccc32)C1

conformer: shape | energy above the lowest (eV)
1: C1-C2-C5-S6 64°; C2-C5-S6-C7 -164°; C5-S6-C7-C8 -71°; C10-C11-S12-H43 170°; C10-C11-N13-C14 61°; S6 on C7 equatorial; S12 on C11 axial; N13 on C11 equatorial | 0.000
2: C1-C2-C5-S6 175°; C2-C5-S6-C7 153°; C5-S6-C7-C8 -170°; C10-C11-S12-H43 -167°; C10-C11-N13-C14 60°; S6 on C7 equatorial; S12 on C11 axial; N13 on C11 equatorial | 0.039
3: C1-C2-C5-S6 66°; C2-C5-S6-C7 -127°; C5-S6-C7-C8 -164°; C10-C11-S12-H43 180°; C10-C11-N13-C14 -40°; S6 on C7 equatorial; S12 on C11 axial; N13 on C11 equatorial | 0.045
4: C1-C2-C5-S6 -57°; C2-C5-S6-C7 -161°; C5-S6-C7-C8 -68°; C10-C11-S12-H43 36°; C10-C11-N13-C14 57°; S6 on C7 equatorial; S12 on C11 axial; N13 on C11 equatorial | 0.054
5: C1-C2-C5-S6 180°; C2-C5-S6-C7 178°; C5-S6-C7-C8 -164°; C10-C11-S12-H43 37°; C10-C11-N13-C14 -79°; S6 on C7 equatorial; S12 on C11 axial; N13 on C11 equatorial | 0.095

CC(C)(C)CS[C@@H]1CCCCc2c1ncc1c2NCC1

1: C1-C2-C5-S6 60°; C2-C5-S6-C7 -100°; C5-S6-C7-C8 -73° | 0.000
2: C1-C2-C5-S6 61°; C2-C5-S6-C7 -98°; C5-S6-C7-C8 -73° | 0.000
3: C1-C2-C5-S6 -59°; C2-C5-S6-C7 99°; C5-S6-C7-C8 -176° | 0.019
4: C1-C2-C5-S6 175°; C2-C5-S6-C7 171°; C5-S6-C7-C8 -76° | 0.020
5: C1-C2-C5-S6 -58°; C2-C5-S6-C7 93°; C5-S6-C7-C8 -180° | 0.049